# Calculated bonds broken and formed (isolated molecules, 298.15 K, bond dissociation enthalpies in kcal/mol, from a machine-learned potential, ±0.5 kcal/mol)

O=C(CC1CC1)NCBr + chloromethane, CCl -> CNC(=O)CC1CC1 + ClCBr; broken N-C in O=C(CC1CC1)NCBr 96.9, C-Cl in chloromethane, CCl 83.6; formed N-C in CNC(=O)CC1CC1 95.2, C-Cl in ClCBr 79.5; ΔH 180.5 - 174.7 = 5.8 kcal/mol